Computed electron affinities of radicals (isolated molecules, 298.15 K, machine-learned potential, ±0.4 kcal/mol)

radical: anion; electron affinity (kcal/mol)
FCCC[S]: FCCC[S-]; 51.2
N#C[CH]CB(O)O: N#C[CH-]CB(O)O; 39.1
N#CCCB([O])O: N#CCCB([O-])O; 82.9
N#C[CH]CC#N: N#C[CH-]CC#N; 48.2